# Conformers, computed (gas phase, atoms numbered as in the SMILES, hydrogens last, ±0.4 kJ/mol)

## COC(=O)[C@@H](N)C(=O)NCO

conformer,shape,energy above the lowest (kJ/mol)
1,C1-O2-C3-O4 -6°; O2-C3-C5-N6 147°; C3-C5-N6-H16 -82°; C3-C5-C7-O8 32°; C5-C7-N9-C10 177°,0.00
2,C1-O2-C3-O4 -5°; O2-C3-C5-N6 146°; C3-C5-N6-H16 -81°; C3-C5-C7-O8 42°; C5-C7-N9-C10 -175°,0.04
3,C1-O2-C3-O4 -1°; O2-C3-C5-N6 -17°; C3-C5-N6-H16 41°; C3-C5-C7-O8 -135°; C5-C7-N9-C10 -178°; hydrogen bond N9-H···O4 2.11 Å,3.85
4,C1-O2-C3-O4 4°; O2-C3-C5-N6 -52°; C3-C5-N6-H16 -75°; C3-C5-C7-O8 29°; C5-C7-N9-C10 178°,5.56
5,C1-O2-C3-O4 0°; O2-C3-C5-N6 54°; C3-C5-N6-H16 -165°; C3-C5-C7-O8 88°; C5-C7-N9-C10 -179°,12.96

## COC(=O)[C@@H](N)C(=O)NCOc1ccccc1

conformer,shape,energy above the lowest (kJ/mol)
1,C1-O2-C3-O4 -6°; O2-C3-C5-N6 144°; C3-C5-N6-H22 -78°; C3-C5-C7-O8 34°; C5-C7-N9-C10 174°,0.00
2,C1-O2-C3-O4 0°; O2-C3-C5-N6 -168°; C3-C5-N6-H22 -28°; C3-C5-C7-O8 86°; C5-C7-N9-C10 -176°,3.61
3,C1-O2-C3-O4 -3°; O2-C3-C5-N6 163°; C3-C5-N6-H22 130°; C3-C5-C7-O8 -120°; C5-C7-N9-C10 -173°; hydrogen bond N6-H···O8 2.15 Å; hydrogen bond N6-H···O4 2.21 Å,11.71
4,C1-O2-C3-O4 0°; O2-C3-C5-N6 60°; C3-C5-N6-H22 -50°; C3-C5-C7-O8 86°; C5-C7-N9-C10 180°,11.79

## COC(=O)[C@@H](N)C(=O)NCS(C)(=O)=O

conformer,shape,energy above the lowest (kJ/mol)
1,C1-O2-C3-O4 -4°; O2-C3-C5-N6 139°; C3-C5-N6-H19 -85°; C3-C5-C7-O8 40°; C5-C7-N9-C10 173°,0.00
2,C1-O2-C3-O4 -4°; O2-C3-C5-N6 140°; C3-C5-N6-H19 34°; C3-C5-C7-O8 40°; C5-C7-N9-C10 173°,0.04
3,C1-O2-C3-O4 1°; O2-C3-C5-N6 52°; C3-C5-N6-H19 -166°; C3-C5-C7-O8 85°; C5-C7-N9-C10 173°,6.88
4,C1-O2-C3-O4 3°; O2-C3-C5-N6 -56°; C3-C5-N6-H19 42°; C3-C5-C7-O8 36°; C5-C7-N9-C10 -176°,8.46
5,C1-O2-C3-O4 -1°; O2-C3-C5-N6 -18°; C3-C5-N6-H19 156°; C3-C5-C7-O8 -140°; C5-C7-N9-C10 176°; hydrogen bond N9-H···O4 2.11 Å,9.82

## COC(=O)[C@@H](N)C(=O)NCc1ccc(Cl)cc1

conformer,shape,energy above the lowest (kJ/mol)
1,C1-O2-C3-O4 -6°; O2-C3-C5-N6 143°; C3-C5-N6-H22 -82°; C3-C5-C7-O8 37°; C5-C7-N9-C10 176°; hydrogen bond N9-H···N6 2.14 Å,0.00
2,C1-O2-C3-O4 -6°; O2-C3-C5-N6 145°; C3-C5-N6-H22 35°; C3-C5-C7-O8 40°; C5-C7-N9-C10 -176°,0.41
3,C1-O2-C3-O4 0°; O2-C3-C5-N6 -20°; C3-C5-N6-H22 156°; C3-C5-C7-O8 -134°; C5-C7-N9-C10 -176°; hydrogen bond N9-H···O4 2.11 Å,3.77
4,C1-O2-C3-O4 3°; O2-C3-C5-N6 -57°; C3-C5-N6-H22 43°; C3-C5-C7-O8 33°; C5-C7-N9-C10 178°,5.36
5,C1-O2-C3-O4 4°; O2-C3-C5-N6 -55°; C3-C5-N6-H22 -75°; C3-C5-C7-O8 35°; C5-C7-N9-C10 -175°,6.33

## COC(=O)CNC(=O)[C@@H](C)N

conformer,shape,energy above the lowest (kJ/mol)
1,C1-O2-C3-O4 1°; O2-C3-C5-N6 -180°; C3-C5-N6-C7 -171°; C5-N6-C7-O8 -3°; N6-C7-C9-C10 -104°,0.00
2,C1-O2-C3-O4 -1°; O2-C3-C5-N6 -176°; C3-C5-N6-C7 87°; C5-N6-C7-O8 13°; N6-C7-C9-C10 -96°; hydrogen bond N6-H···N11 2.15 Å,0.05
3,C1-O2-C3-O4 0°; O2-C3-C5-N6 -180°; C3-C5-N6-C7 179°; C5-N6-C7-O8 2°; N6-C7-C9-C10 -141°,1.42
4,C1-O2-C3-O4 -1°; O2-C3-C5-N6 -172°; C3-C5-N6-C7 76°; C5-N6-C7-O8 12°; N6-C7-C9-C10 -138°,2.77
5,C1-O2-C3-O4 -1°; O2-C3-C5-N6 180°; C3-C5-N6-C7 166°; C5-N6-C7-O8 6°; N6-C7-C9-C10 88°,6.02

## COC(=O)CNC(=O)[C@@H](N)Br

conformer,shape,energy above the lowest (kJ/mol)
1,C1-O2-C3-O4 1°; O2-C3-C5-N6 -177°; C3-C5-N6-C7 -171°; C5-N6-C7-O8 -8°; N6-C7-C9-N10 155°,0.00
2,C1-O2-C3-O4 -1°; O2-C3-C5-N6 -170°; C3-C5-N6-C7 85°; C5-N6-C7-O8 6°; N6-C7-C9-N10 155°,7.68
3,C1-O2-C3-O4 0°; O2-C3-C5-N6 -178°; C3-C5-N6-C7 -176°; C5-N6-C7-O8 -3°; N6-C7-C9-N10 6°,11.25
4,C1-O2-C3-O4 1°; O2-C3-C5-N6 173°; C3-C5-N6-C7 -76°; C5-N6-C7-O8 -12°; N6-C7-C9-N10 8°,13.44
5,C1-O2-C3-O4 -1°; O2-C3-C5-N6 -173°; C3-C5-N6-C7 78°; C5-N6-C7-O8 16°; N6-C7-C9-N10 33°,13.88